# Reaction enthalpies from bond strengths (computed, isolated molecules, 298.15 K, bond dissociation enthalpies in kJ/mol, ±3 kJ/mol)

CC(=O)Nc1ccc2ccc(O)nc2c1 + hydrogen bromide (Br) → Oc1ccc2ccc(Br)cc2n1 + acetamide (CC(N)=O): ΔH 15.1 kJ/mol
  broken: C-N in CC(=O)Nc1ccc2ccc(O)nc2c1 460.5, Br-H in hydrogen bromide (Br) 364.7
  formed: C-Br in Oc1ccc2ccc(Br)cc2n1 343.2, N-H in acetamide (CC(N)=O) 466.9